**Computed geometry (isolated molecules, Å, at the energy minimum)**

28
C11H12F3NO
C 1.6140 0.2809 -0.5966
F -3.0762 -0.6096 3.6204
H 0.3254 2.2407 0.7634
H 2.6373 -2.4432 0.1135
H 3.7256 -1.4046 1.0109
H 1.2487 0.1821 -3.9025
C -1.5414 -1.1345 0.9430
F -3.9341 1.0375 2.5343
C 1.6615 1.3790 -1.6388
H 1.7334 2.3491 -1.1450
H -0.5101 0.4568 -3.8786
N 2.6510 -0.4485 -0.4696
H -2.0775 -2.0716 0.9813
C -0.3456 -1.0383 0.2458
H 0.0504 -1.9067 -0.2625
C -1.3748 1.1987 1.5350
H 1.9832 -1.3611 1.3592
H -1.7797 2.0661 2.0345
C -0.1878 1.2912 0.8206
C 0.3460 0.1720 0.1822
C 0.3703 0.3023 -3.2623
C -3.3152 -0.1375 2.3874
C 2.7318 -1.4581 0.5714
H 0.2387 -0.6117 -2.6756
H 2.5591 1.2242 -2.2431
C -2.0507 -0.0143 1.5906
O 0.4999 1.4382 -2.4337
F -4.1834 -0.9790 1.8146
SMILES: C/N=C(/COC)c1ccc(C(F)(F)F)cc1

28
C11H12F3NO
H 0.7426 -3.3538 -0.4032
C 2.6149 1.9764 -0.1833
C -0.3914 -0.1978 0.1458
C 1.2975 1.1243 1.5599
C 0.4548 -1.3079 0.1779
H 1.4175 -1.2468 0.6605
H 3.4571 1.7051 -0.8120
H -1.2986 4.0551 1.0060
C -0.5631 3.3341 1.3502
H 2.8519 2.8955 0.3612
F -0.9384 -4.9282 -1.2555
H 1.7386 2.1521 -0.8134
H 1.4103 2.0724 2.0884
F -1.1670 -3.8227 -3.0863
C -1.1393 -2.5882 -1.0856
N -0.8524 2.0527 0.7258
C -0.0255 1.0841 0.8136
F -2.8450 -4.0609 -1.7629
H -2.2711 0.5568 -0.5335
H -0.6429 3.2666 2.4363
H 1.3138 0.3242 2.2997
O 2.4054 0.9025 0.7111
C -1.9927 -1.4877 -1.1284
C 0.0827 -2.4995 -0.4350
C -1.5238 -3.8526 -1.7926
H 0.4300 3.7125 1.1016
H -2.9464 -1.5643 -1.6300
C -1.6196 -0.3037 -0.5164
SMILES: C/N=C(\COC)c1ccc(C(F)(F)F)cc1

24
C9H11N3S
C 2.9812 0.5029 -2.0806
C -0.4006 0.3711 -0.6171
H -2.6973 0.3278 3.4682
S 1.7462 1.7845 -1.7767
N -0.1710 -0.6508 -1.6270
N -2.1533 2.1590 -1.4575
C -0.4443 -1.5279 1.0455
H 2.5160 -0.4624 -2.2610
C -1.3860 1.3808 -1.0776
H -1.0393 -1.1259 -1.8417
C -2.0546 -0.1865 2.7658
H -2.0952 1.4060 1.3280
C -1.7106 0.4234 1.5646
H 0.1959 -2.0983 0.3891
H 0.7388 1.9089 0.3786
N -1.6423 -1.4023 3.1286
C 0.9299 1.0955 -0.3193
C -0.8854 -0.2602 0.6790
H 0.1431 -0.1924 -2.4760
H 3.5325 0.8114 -2.9659
H 1.6037 0.3834 0.1553
C -0.8514 -2.0479 2.2681
H 3.6698 0.4345 -1.2418
H -0.5256 -3.0345 2.5714
SMILES: CSC[C@](N)(C#N)c1ccncc1

17
C5H8N2S2
H 1.7970 0.5511 1.4164
C 0.8367 0.4216 1.9178
S 0.6119 -2.7102 -3.3669
H -1.0896 2.2589 -0.3128
H 0.7897 1.1336 2.7408
H 0.6693 2.2512 -0.1544
H -0.3302 2.8114 1.1851
C 0.0331 -1.8132 -1.9850
S 0.9709 -0.5468 -1.2789
H -0.4831 -3.4799 -3.4013
C -0.3342 -0.3560 -0.1438
N -1.1094 -2.0277 -1.4048
C -0.3176 0.6666 0.9488
H -1.2630 0.5247 1.4738
N -1.3140 -1.1819 -0.3423
C -0.2676 2.0822 0.3784
H 0.7999 -0.5856 2.3292
SMILES: CC(C)c1nnc(S)s1

25
C10H11BO3
C 0.8058 0.0964 -0.8064
H -3.2553 4.0590 3.3108
C -1.6108 2.7809 1.7045
H 0.2490 3.4238 -0.1091
C 0.8539 1.5380 -0.7916
H -1.4337 3.8449 1.5631
C 0.9409 -4.0809 -1.0752
C -0.8840 1.9289 0.9526
C 1.5987 -2.0781 -1.6631
O -2.8466 0.9481 2.9086
C 1.5994 -0.6418 -1.6093
H 1.5630 1.9969 -1.4714
O 0.7523 -2.7571 -0.8362
H -1.0513 0.8662 1.0831
O -3.4316 3.1355 3.4870
H 0.1120 -0.4156 -0.1532
H 3.0545 -2.7053 -3.1545
C 0.1047 2.3539 -0.0136
H 2.2261 -5.2141 -2.4105
H -3.5219 0.7689 3.5656
B -2.6634 2.2872 2.7336
H 2.3010 -0.1523 -2.2739
C 2.3148 -2.9630 -2.4173
C 1.8834 -4.2683 -2.0317
H 0.3388 -4.7522 -0.4919
SMILES: OB(O)/C=C/C=C\C=C\c1ccco1